Computed conformers (isolated molecules, atoms numbered as in the SMILES, hydrogens last, from a machine-learned potential, ±0.1 kcal/mol):

**C/C(=N\c1nccnn1)n1cc(F)cn1**

| conformer | shape | relative energy (kcal/mol) |
| --- | --- | --- |
| 1 | C2-N3-C4-N5 -128°; C1-C2-N10-C11 -179° | 0.00 |
| 2 | C2-N3-C4-N5 126°; C1-C2-N10-C11 1° | 6.48 |

**C#CN1C[C@@H](C(C)=O)CC1=O**

| conformer | shape | relative energy (kcal/mol) |
| --- | --- | --- |
| 1 | C4-C5-C6-C7 177° | 0.00 |
| 2 | C4-C5-C6-C7 -67° | 0.33 |
| 3 | C4-C5-C6-C7 60° | 0.80 |
| 4 | C4-C5-C6-C7 -79° | 0.87 |
| 5 | C4-C5-C6-C7 46° | 1.76 |